## Computed electron affinities of radicals (gas phase, 298.15 K, machine-learned potential, ±1.8 kJ/mol)

| radical | anion | electron affinity (kJ/mol) |
| --- | --- | --- |
| [O]N=CC1CC1 | [O-]N=CC1CC1 | 138 |
| [O]N=CC1CCC1 | [O-]N=CC1CCC1 | 142 |
| [O]N=CC1CO1 | [O-]N=CC1CO1 | 171 |
| [O]N=CCCl | [O-]N=CCCl | 189 |